Conformers of CO[C@@H]1CCC[C@@H](NC(=O)N[C@@H]2SCOC[C@H]2F)CC[C@@H]1/C=N\O, computed (isolated molecules, atoms numbered as in the SMILES, hydrogens last, machine-learned potential, ±0.4 kJ/mol):

conformer: shape | ΔE (kJ/mol)
1: C1-O2-C3-C4 -80°; C6-C7-N8-C9 -72°; C7-N8-C9-O10 -11°; N8-C9-N11-C12 166°; C9-N11-C12-S13 -146° | 0.0
2: C1-O2-C3-C4 -71°; C6-C7-N8-C9 -74°; C7-N8-C9-O10 -13°; N8-C9-N11-C12 166°; C9-N11-C12-S13 -143° | 2.1
3: C1-O2-C3-C4 -80°; C6-C7-N8-C9 -160°; C7-N8-C9-O10 -8°; N8-C9-N11-C12 174°; C9-N11-C12-S13 69° | 3.6
4: C1-O2-C3-C4 -75°; C6-C7-N8-C9 -161°; C7-N8-C9-O10 9°; N8-C9-N11-C12 -171°; C9-N11-C12-S13 -126°; N11 on C12 equatorial; F18 on C17 equatorial | 12.2